**Calculated acidities (isolated molecules, 298.15 K, ±1.9 kJ/mol)**

NC(=O)NC(F)(F)F

ion formed: atom; deprotonation enthalpy (kJ/mol)
NC(=O)[N-]C(F)(F)F: N; 1413
[NH-]C(=O)NC(F)(F)F: N; 1460

O=CN1CCC(CO)C1

O=CN1CCC(C[O-])C1: O; 1523

NC1CCC(=O)N1

NC1CCC(=O)[N-]1: N; 1499
NC1C[CH-]C(=O)N1: C; 1565
[NH-]C1CCC(=O)N1: N; 1580

CCCSC(C)=O

[CH2-]C(=O)SCCC: C; 1513

CSC1CC(=O)N(N)C1

CSC1[CH-]C(=O)N(N)C1: C; 1508
CSC1CC(=O)N([NH-])C1: N; 1541